# Computed vibrations (gas phase, harmonic)

## CCOc1cccc(N[C@@H](C#N)c2cnc3c(c2)C[C@@H](N)OC3)c1, C18H20N4O2

Vibrational wavenumbers, cm⁻¹: 9, 23, 36, 41, 64, 74, 100, 107, 113, 145, 153, 176, 210, 227, 237, 247, 256, 263, 296, 313, 344, 347, 360, 399, 416, 440, 449, 460, 468, 508, 521, 553, 563, 596, 610, 636, 642, 646, 693, 697, 741, 759, 763, 774, 830, 835, 851, 857, 860, 887, 899, 926, 938, 958, 974, 988, 995, 1008, 1011, 1032, 1056, 1093, 1123, 1125, 1143, 1151, 1166, 1170, 1189, 1193, 1203, 1217, 1220, 1233, 1266, 1282, 1290, 1298, 1310, 1317, 1330, 1340, 1348, 1357, 1364, 1380, 1396, 1404, 1432, 1449, 1457, 1459, 1474, 1491, 1493, 1505, 1510, 1528, 1531, 1546, 1620, 1638, 1653, 1666, 1674, 2282, 2986, 2997, 3016, 3033, 3051, 3053, 3060, 3096, 3122, 3134, 3140, 3168, 3172, 3185, 3190, 3212, 3230, 3513, 3582, 3600
Zero-point energy: 946 kJ/mol
Entropy at 298.15 K (vibrations below 60 cm^-1 counted as 60): 645.7 J/(mol K)
Rotational constants (GHz): 0.601, 0.078, 0.075

## CC(=O)CCC(=O)COC(F)(F)F, C7H9F3O3

Vibrational wavenumbers, cm⁻¹: 15, 40, 46, 53, 71, 100, 114, 177, 235, 264, 284, 371, 410, 431, 450, 462, 518, 578, 617, 631, 663, 685, 747, 763, 843, 884, 907, 972, 1016, 1043, 1094, 1100, 1178, 1189, 1203, 1226, 1238, 1265, 1316, 1323, 1380, 1386, 1401, 1414, 1449, 1464, 1475, 1487, 1487, 1770, 1784, 3045, 3053, 3064, 3087, 3096, 3117, 3123, 3153, 3166
Zero-point energy: 424 kJ/mol
Entropy at 298.15 K (vibrations below 60 cm^-1 counted as 60): 494.1 J/(mol K)
Rotational constants (GHz): 2.045, 0.350, 0.346

## N[C@@H](C=O)C(=O)NCC(=O)O, C5H8N2O4

Vibrational wavenumbers, cm⁻¹: 23, 54, 64, 96, 114, 167, 231, 256, 272, 291, 334, 460, 499, 515, 601, 631, 650, 664, 738, 743, 841, 875, 931, 1002, 1013, 1025, 1154, 1160, 1194, 1200, 1244, 1254, 1278, 1327, 1378, 1396, 1443, 1496, 1558, 1653, 1736, 1779, 1826, 3014, 3030, 3055, 3088, 3501, 3571, 3616, 3775
Zero-point energy: 382 kJ/mol
Entropy at 298.15 K (vibrations below 60 cm^-1 counted as 60): 449.5 J/(mol K)
Rotational constants (GHz): 2.327, 0.512, 0.459

## CO[C@@](O)(COc1ccccc1)C(C)(C)C, C13H20O3

Vibrational wavenumbers, cm⁻¹: 26, 38, 58, 86, 103, 139, 189, 206, 213, 226, 239, 249, 254, 271, 323, 330, 348, 367, 412, 420, 422, 460, 476, 514, 521, 558, 570, 622, 622, 702, 765, 777, 830, 839, 863, 900, 925, 953, 958, 968, 979, 999, 1010, 1018, 1045, 1045, 1054, 1090, 1101, 1113, 1152, 1172, 1183, 1190, 1196, 1229, 1258, 1272, 1276, 1290, 1301, 1331, 1359, 1379, 1399, 1401, 1428, 1441, 1480, 1485, 1492, 1496, 1500, 1504, 1507, 1513, 1515, 1521, 1534, 1536, 1639, 1653, 3023, 3030, 3038, 3043, 3049, 3093, 3096, 3102, 3111, 3118, 3129, 3136, 3140, 3144, 3185, 3192, 3203, 3212, 3220, 3782
Zero-point energy: 819 kJ/mol
Entropy at 298.15 K (vibrations below 60 cm^-1 counted as 60): 538.6 J/(mol K)
Rotational constants (GHz): 1.128, 0.270, 0.251

## O[C@@H]1C[C@@H]1/C=C\CF, C6H9FO

Vibrational wavenumbers, cm⁻¹: 52, 111, 149, 193, 294, 307, 425, 472, 495, 548, 681, 767, 796, 821, 869, 967, 984, 999, 1004, 1035, 1068, 1090, 1131, 1158, 1182, 1240, 1252, 1281, 1348, 1356, 1399, 1431, 1449, 1494, 1522, 1692, 3084, 3133, 3141, 3146, 3151, 3158, 3190, 3243, 3776
Zero-point energy: 371 kJ/mol
Entropy at 298.15 K (vibrations below 60 cm^-1 counted as 60): 371.6 J/(mol K)
Rotational constants (GHz): 3.310, 1.587, 1.249